## Computed conformers (gas phase, atoms numbered as in the SMILES, hydrogens last, from a machine-learned potential, ±0.4 kJ/mol)

### CCC/N=C(/CCOC)OC

| conformer | shape | relative energy (kJ/mol) |
| --- | --- | --- |
| 1 | C1-C2-C3-N4 64°; C2-C3-N4-C5 -178°; N4-C5-C6-C7 -1°; C5-C6-C7-O8 -180°; C6-C7-O8-C9 180° | 0.0 |
| 2 | C1-C2-C3-N4 -179°; C2-C3-N4-C5 177°; N4-C5-C6-C7 1°; C5-C6-C7-O8 179°; C6-C7-O8-C9 179° | 1.1 |
| 3 | C1-C2-C3-N4 65°; C2-C3-N4-C5 -168°; N4-C5-C6-C7 83°; C5-C6-C7-O8 66°; C6-C7-O8-C9 -175° | 2.4 |
| 4 | C1-C2-C3-N4 60°; C2-C3-N4-C5 87°; N4-C5-C6-C7 1°; C5-C6-C7-O8 180°; C6-C7-O8-C9 -179° | 3.1 |
| 5 | C1-C2-C3-N4 -64°; C2-C3-N4-C5 -179°; N4-C5-C6-C7 4°; C5-C6-C7-O8 179°; C6-C7-O8-C9 83° | 6.9 |

### CCC/N=C(\CCOC)OC

| conformer | shape | relative energy (kJ/mol) |
| --- | --- | --- |
| 1 | C1-C2-C3-N4 -64°; C2-C3-N4-C5 169°; N4-C5-C6-C7 -105°; C5-C6-C7-O8 65°; C6-C7-O8-C9 -175° | 0.0 |
| 2 | C1-C2-C3-N4 -175°; C2-C3-N4-C5 -96°; N4-C5-C6-C7 117°; C5-C6-C7-O8 -65°; C6-C7-O8-C9 176° | 0.4 |
| 3 | C1-C2-C3-N4 -67°; C2-C3-N4-C5 116°; N4-C5-C6-C7 85°; C5-C6-C7-O8 -179°; C6-C7-O8-C9 -179° | 1.1 |
| 4 | C1-C2-C3-N4 -179°; C2-C3-N4-C5 -174°; N4-C5-C6-C7 95°; C5-C6-C7-O8 -177°; C6-C7-O8-C9 -179° | 3.5 |
| 5 | C1-C2-C3-N4 180°; C2-C3-N4-C5 175°; N4-C5-C6-C7 171°; C5-C6-C7-O8 -178°; C6-C7-O8-C9 180° | 4.8 |